# Bond dissociation enthalpies (calculated, gas phase, 298.15 K, ±1.9 kJ/mol)

## CCC(Cl)C1CO1

{"bond": "C-H", "radicals_formed": "CCC(Cl)C1[CH]O1 + hydrogen atom ([H])", "bond_dissociation_enthalpy_kj_per_mol": 438}
{"bond": "C-H", "radicals_formed": "CCC(Cl)[C]1CO1 + hydrogen atom ([H])", "bond_dissociation_enthalpy_kj_per_mol": 428}
{"bond": "C-H", "radicals_formed": "[CH2]CC(Cl)C1CO1 + hydrogen atom ([H])", "bond_dissociation_enthalpy_kj_per_mol": 426}
{"bond": "C-H", "radicals_formed": "C[CH]C(Cl)C1CO1 + hydrogen atom ([H])", "bond_dissociation_enthalpy_kj_per_mol": 415}
{"bond": "C-H", "radicals_formed": "CC[C](Cl)C1CO1 + hydrogen atom ([H])", "bond_dissociation_enthalpy_kj_per_mol": 400}
{"bond": "C-C", "radicals_formed": "CC[CH]Cl + [CH]1CO1", "bond_dissociation_enthalpy_kj_per_mol": 396}
{"bond": "C-C", "radicals_formed": "methyl radical ([CH3]) + [CH2]C(Cl)C1CO1", "bond_dissociation_enthalpy_kj_per_mol": 379}
{"bond": "C-C", "radicals_formed": "ethyl radical ([CH2]C) + Cl[CH]C1CO1", "bond_dissociation_enthalpy_kj_per_mol": 366}
{"bond": "C-Cl", "radicals_formed": "CC[CH]C1CO1 + chlorine atom ([Cl])", "bond_dissociation_enthalpy_kj_per_mol": 348}

## CCC(Cl)CCOC

{"bond": "C-H", "radicals_formed": "[CH2]CC(Cl)CCOC + hydrogen atom ([H])", "bond_dissociation_enthalpy_kj_per_mol": 426}
{"bond": "C-H", "radicals_formed": "CCC(Cl)[CH]COC + hydrogen atom ([H])", "bond_dissociation_enthalpy_kj_per_mol": 417}
{"bond": "C-H", "radicals_formed": "C[CH]C(Cl)CCOC + hydrogen atom ([H])", "bond_dissociation_enthalpy_kj_per_mol": 409}
{"bond": "C-H", "radicals_formed": "CC[C](Cl)CCOC + hydrogen atom ([H])", "bond_dissociation_enthalpy_kj_per_mol": 406}
{"bond": "C-H", "radicals_formed": "[CH2]OCCC(Cl)CC + hydrogen atom ([H])", "bond_dissociation_enthalpy_kj_per_mol": 404}
{"bond": "C-H", "radicals_formed": "CCC(Cl)C[CH]OC + hydrogen atom ([H])", "bond_dissociation_enthalpy_kj_per_mol": 401}
{"bond": "C-C", "radicals_formed": "CC[CH]Cl + [CH2]COC", "bond_dissociation_enthalpy_kj_per_mol": 377}
{"bond": "C-C", "radicals_formed": "methyl radical ([CH3]) + [CH2]C(Cl)CCOC", "bond_dissociation_enthalpy_kj_per_mol": 376}
{"bond": "C-C", "radicals_formed": "ethyl radical ([CH2]C) + COCC[CH]Cl", "bond_dissociation_enthalpy_kj_per_mol": 371}
{"bond": "C-C", "radicals_formed": "[CH2]C(Cl)CC + [CH2]OC", "bond_dissociation_enthalpy_kj_per_mol": 365}
{"bond": "C-O", "radicals_formed": "[CH2]CC(Cl)CC + methoxy radical (C[O])", "bond_dissociation_enthalpy_kj_per_mol": 363}
{"bond": "C-Cl", "radicals_formed": "CC[CH]CCOC + chlorine atom ([Cl])", "bond_dissociation_enthalpy_kj_per_mol": 363}
{"bond": "C-O", "radicals_formed": "CCC(Cl)CC[O] + methyl radical ([CH3])", "bond_dissociation_enthalpy_kj_per_mol": 352}

## CCC(Cl)SC

{"bond": "C-H", "radicals_formed": "[CH2]CC(Cl)SC + hydrogen atom ([H])", "bond_dissociation_enthalpy_kj_per_mol": 426}
{"bond": "C-H", "radicals_formed": "C[CH]C(Cl)SC + hydrogen atom ([H])", "bond_dissociation_enthalpy_kj_per_mol": 410}
{"bond": "C-H", "radicals_formed": "[CH2]SC(Cl)CC + hydrogen atom ([H])", "bond_dissociation_enthalpy_kj_per_mol": 398}
{"bond": "C-H", "radicals_formed": "CC[C](Cl)SC + hydrogen atom ([H])", "bond_dissociation_enthalpy_kj_per_mol": 384}
{"bond": "C-C", "radicals_formed": "methyl radical ([CH3]) + [CH2]C(Cl)SC", "bond_dissociation_enthalpy_kj_per_mol": 377}
{"bond": "C-C", "radicals_formed": "ethyl radical ([CH2]C) + CS[CH]Cl", "bond_dissociation_enthalpy_kj_per_mol": 348}
{"bond": "C-Cl", "radicals_formed": "CC[CH]SC + chlorine atom ([Cl])", "bond_dissociation_enthalpy_kj_per_mol": 328}
{"bond": "C-S", "radicals_formed": "CCC([S])Cl + methyl radical ([CH3])", "bond_dissociation_enthalpy_kj_per_mol": 318}
{"bond": "C-S", "radicals_formed": "CC[CH]Cl + C[S]", "bond_dissociation_enthalpy_kj_per_mol": 296}

## CCC(Cl)[Si](C)(C)C

{"bond": "C-H", "radicals_formed": "[CH2]CC(Cl)[Si](C)(C)C + hydrogen atom ([H])", "bond_dissociation_enthalpy_kj_per_mol": 426}
{"bond": "C-H", "radicals_formed": "[CH2][Si](C)(C)C(Cl)CC + hydrogen atom ([H])", "bond_dissociation_enthalpy_kj_per_mol": 422}
{"bond": "C-H", "radicals_formed": "C[CH]C(Cl)[Si](C)(C)C + hydrogen atom ([H])", "bond_dissociation_enthalpy_kj_per_mol": 404}
{"bond": "C-Si", "radicals_formed": "CCC(Cl)[Si](C)C + methyl radical ([CH3])", "bond_dissociation_enthalpy_kj_per_mol": 387}
{"bond": "C-H", "radicals_formed": "CC[C](Cl)[Si](C)(C)C + hydrogen atom ([H])", "bond_dissociation_enthalpy_kj_per_mol": 386}
{"bond": "C-C", "radicals_formed": "methyl radical ([CH3]) + [CH2]C(Cl)[Si](C)(C)C", "bond_dissociation_enthalpy_kj_per_mol": 368}
{"bond": "C-Si", "radicals_formed": "CC[CH]Cl + C[Si](C)C", "bond_dissociation_enthalpy_kj_per_mol": 365}
{"bond": "C-C", "radicals_formed": "ethyl radical ([CH2]C) + C[Si](C)(C)[CH]Cl", "bond_dissociation_enthalpy_kj_per_mol": 349}
{"bond": "C-Cl", "radicals_formed": "CC[CH][Si](C)(C)C + chlorine atom ([Cl])", "bond_dissociation_enthalpy_kj_per_mol": 347}

## CCC(Cl)c1ccc(F)cc1

{"bond": "C-F", "radicals_formed": "CCC(Cl)c1cc[c]cc1 + fluorine atom ([F])", "bond_dissociation_enthalpy_kj_per_mol": 530}
{"bond": "C-H", "radicals_formed": "CCC(Cl)c1c[c]c(F)cc1 + hydrogen atom ([H])", "bond_dissociation_enthalpy_kj_per_mol": 482}
{"bond": "C-H", "radicals_formed": "CCC(Cl)c1[c]cc(F)cc1 + hydrogen atom ([H])", "bond_dissociation_enthalpy_kj_per_mol": 474}
{"bond": "C-H", "radicals_formed": "[CH2]CC(Cl)c1ccc(F)cc1 + hydrogen atom ([H])", "bond_dissociation_enthalpy_kj_per_mol": 426}
{"bond": "C-C", "radicals_formed": "CC[CH]Cl + Fc1cc[c]cc1", "bond_dissociation_enthalpy_kj_per_mol": 423}
{"bond": "C-H", "radicals_formed": "C[CH]C(Cl)c1ccc(F)cc1 + hydrogen atom ([H])", "bond_dissociation_enthalpy_kj_per_mol": 410}
{"bond": "C-C", "radicals_formed": "methyl radical ([CH3]) + [CH2]C(Cl)c1ccc(F)cc1", "bond_dissociation_enthalpy_kj_per_mol": 378}
{"bond": "C-H", "radicals_formed": "CC[C](Cl)c1ccc(F)cc1 + hydrogen atom ([H])", "bond_dissociation_enthalpy_kj_per_mol": 363}
{"bond": "C-C", "radicals_formed": "ethyl radical ([CH2]C) + Fc1ccc([CH]Cl)cc1", "bond_dissociation_enthalpy_kj_per_mol": 322}
{"bond": "C-Cl", "radicals_formed": "CC[CH]c1ccc(F)cc1 + chlorine atom ([Cl])", "bond_dissociation_enthalpy_kj_per_mol": 306}

## CCC(Cl)c1ccc(OC)cc1

{"bond": "C-H", "radicals_formed": "CCC(Cl)c1c[c]c(OC)cc1 + hydrogen atom ([H])", "bond_dissociation_enthalpy_kj_per_mol": 472}
{"bond": "C-H", "radicals_formed": "CCC(Cl)c1[c]cc(OC)cc1 + hydrogen atom ([H])", "bond_dissociation_enthalpy_kj_per_mol": 472}
{"bond": "C-O", "radicals_formed": "CCC(Cl)c1cc[c]cc1 + methoxy radical (C[O])", "bond_dissociation_enthalpy_kj_per_mol": 428}
{"bond": "C-H", "radicals_formed": "[CH2]CC(Cl)c1ccc(OC)cc1 + hydrogen atom ([H])", "bond_dissociation_enthalpy_kj_per_mol": 426}
{"bond": "C-C", "radicals_formed": "CC[CH]Cl + COc1cc[c]cc1", "bond_dissociation_enthalpy_kj_per_mol": 425}
{"bond": "C-H", "radicals_formed": "C[CH]C(Cl)c1ccc(OC)cc1 + hydrogen atom ([H])", "bond_dissociation_enthalpy_kj_per_mol": 414}
{"bond": "C-H", "radicals_formed": "[CH2]Oc1ccc(C(Cl)CC)cc1 + hydrogen atom ([H])", "bond_dissociation_enthalpy_kj_per_mol": 409}
{"bond": "C-C", "radicals_formed": "methyl radical ([CH3]) + [CH2]C(Cl)c1ccc(OC)cc1", "bond_dissociation_enthalpy_kj_per_mol": 377}
{"bond": "C-H", "radicals_formed": "CC[C](Cl)c1ccc(OC)cc1 + hydrogen atom ([H])", "bond_dissociation_enthalpy_kj_per_mol": 362}
{"bond": "C-C", "radicals_formed": "ethyl radical ([CH2]C) + COc1ccc([CH]Cl)cc1", "bond_dissociation_enthalpy_kj_per_mol": 321}
{"bond": "C-Cl", "radicals_formed": "CC[CH]c1ccc(OC)cc1 + chlorine atom ([Cl])", "bond_dissociation_enthalpy_kj_per_mol": 307}
{"bond": "C-O", "radicals_formed": "CCC(Cl)c1ccc([O])cc1 + methyl radical ([CH3])", "bond_dissociation_enthalpy_kj_per_mol": 272}

## CCC(Cl)c1ccncc1

{"bond": "C-H", "radicals_formed": "CCC(Cl)c1[c]cncc1 + hydrogen atom ([H])", "bond_dissociation_enthalpy_kj_per_mol": 474}
{"bond": "C-H", "radicals_formed": "CCC(Cl)c1c[c]ncc1 + hydrogen atom ([H])", "bond_dissociation_enthalpy_kj_per_mol": 449}
{"bond": "C-H", "radicals_formed": "[CH2]CC(Cl)c1ccncc1 + hydrogen atom ([H])", "bond_dissociation_enthalpy_kj_per_mol": 426}
{"bond": "C-C", "radicals_formed": "CC[CH]Cl + [c]1ccncc1", "bond_dissociation_enthalpy_kj_per_mol": 417}
{"bond": "C-H", "radicals_formed": "C[CH]C(Cl)c1ccncc1 + hydrogen atom ([H])", "bond_dissociation_enthalpy_kj_per_mol": 410}
{"bond": "C-C", "radicals_formed": "methyl radical ([CH3]) + [CH2]C(Cl)c1ccncc1", "bond_dissociation_enthalpy_kj_per_mol": 378}
{"bond": "C-H", "radicals_formed": "CC[C](Cl)c1ccncc1 + hydrogen atom ([H])", "bond_dissociation_enthalpy_kj_per_mol": 361}
{"bond": "C-C", "radicals_formed": "ethyl radical ([CH2]C) + Cl[CH]c1ccncc1", "bond_dissociation_enthalpy_kj_per_mol": 323}
{"bond": "C-Cl", "radicals_formed": "CC[CH]c1ccncc1 + chlorine atom ([Cl])", "bond_dissociation_enthalpy_kj_per_mol": 305}

## CCC(N)Cl

{"bond": "N-H", "radicals_formed": "CCC([NH])Cl + hydrogen atom ([H])", "bond_dissociation_enthalpy_kj_per_mol": 435}
{"bond": "C-H", "radicals_formed": "[CH2]CC(N)Cl + hydrogen atom ([H])", "bond_dissociation_enthalpy_kj_per_mol": 425}
{"bond": "C-H", "radicals_formed": "C[CH]C(N)Cl + hydrogen atom ([H])", "bond_dissociation_enthalpy_kj_per_mol": 410}
{"bond": "C-H", "radicals_formed": "CC[C](N)Cl + hydrogen atom ([H])", "bond_dissociation_enthalpy_kj_per_mol": 399}
{"bond": "C-C", "radicals_formed": "methyl radical ([CH3]) + [CH2]C(N)Cl", "bond_dissociation_enthalpy_kj_per_mol": 377}
{"bond": "C-N", "radicals_formed": "CC[CH]Cl + amino radical ([NH2])", "bond_dissociation_enthalpy_kj_per_mol": 375}
{"bond": "C-C", "radicals_formed": "ethyl radical ([CH2]C) + N[CH]Cl", "bond_dissociation_enthalpy_kj_per_mol": 365}
{"bond": "C-Cl", "radicals_formed": "CC[CH]N + chlorine atom ([Cl])", "bond_dissociation_enthalpy_kj_per_mol": 351}